Reaction thermochemistry (computed, isolated molecules, 298.15 K, ±3 kJ/mol):

reaction: type; ΔH (kJ/mol); ΔG (kJ/mol)
COP(=O)(OC)OC (trimethyl phosphate) + ClCl (chlorine) ⇌ COP(=O)(OC)OCCl + Cl (hydrogen chloride): chlorination of a saturated carbon; -121; -119
COP(=O)(OC)OCB(O)O + O (water) ⇌ CO (methanol) + COP(=O)(O)OCB(O)O: hydrolysis of the phosphate; 25; 18
COP(=O)(OC)OCBr + O (water) ⇌ COP(=O)(O)OC + OCBr: hydrolysis of the phosphate; -3; -10
COP(=O)(OC)OCC(C)=O + NO (hydroxylamine) ⇌ COP(=O)(OC)OCC(C)=NO + O (water): oxime formation; -48; -42